Calculated positions (Å), relaxed molecules. Atoms in no particular order

13
C4H7BrO
H -1.857 0.840 0.356
H -2.099 2.259 -1.629
C -1.072 0.865 -0.390
C 1.011 -1.480 1.427
C -1.235 1.642 -1.453
O -0.082 -0.649 1.106
H 0.793 -1.946 2.383
C 0.117 0.000 -0.127
H 0.241 -0.733 -0.934
H 1.151 -2.256 0.669
Br 0.065 1.756 -2.814
H 1.032 0.606 -0.102
H 1.935 -0.900 1.509

Bonds of each atom but hydrogen, with their lengths:
C3: H1 1.083, C5 1.327, C8 1.494
C4: O6 1.410, H7 1.086, H10 1.094, H13 1.094
C5: H2 1.076, C3 1.327, Br11 1.886
O6: C4 1.410, C8 1.408
C8: C3 1.494, O6 1.408, H9 1.097, H12 1.098
Br11: C5 1.886

Double bond: C3=C5

SMILES: COC/C=C\Br

Atoms in the order of the SMILES: C4, O6, C8, C3, C5, Br11


17
C6H8O3
C 1.040 -0.920 0.196
H -3.165 -0.381 -0.189
H 1.452 0.413 1.863
C 0.915 0.398 0.920
O -1.219 -0.120 -1.000
H 1.611 -1.905 -1.596
C -0.255 1.270 0.802
O 0.696 -1.922 0.784
C -2.123 -0.322 0.091
H -1.769 -1.028 0.833
H -1.941 1.796 -0.482
H -0.501 1.900 1.651
H 1.246 -0.162 -1.789
C -1.407 0.945 -0.077
C 1.694 -0.918 -1.151
H 2.747 -0.659 -1.022
O 0.982 1.612 0.168

Bonds of each atom but hydrogen, with their lengths:
C1: C4 1.509, O8 1.212, C15 1.497
C4: C1 1.509, H3 1.085, C7 1.464, O17 1.430
O5: C9 1.431, C14 1.422
C7: C4 1.464, H12 1.085, C14 1.485, O17 1.431
O8: C1 1.212
C9: H2 1.081, O5 1.431, H10 1.084, C14 1.465
C14: O5 1.422, C7 1.485, C9 1.465, H11 1.083
C15: C1 1.497, H6 1.086, H13 1.086, H16 1.092
O17: C4 1.430, C7 1.431

Double bond: C1=O8

SMILES: CC(=O)[C@H]1O[C@H]1[C@@H]1CO1

Atoms in the order of the SMILES: C15, C1, O8, C4, O17, C7, C14, C9, O5


19
C6H8N2O3
O -2.157 1.338 0.492
O 1.621 2.214 -1.104
H -0.297 -2.841 -1.070
C 0.215 -0.783 -0.757
H 1.758 -0.252 0.637
C 0.851 0.172 0.206
C 1.072 1.642 -0.210
O -1.907 -0.528 1.578
H -0.269 0.682 -2.202
N 0.389 2.089 0.907
H -0.775 -1.054 -2.589
H 1.235 -2.588 -0.225
C 0.213 -2.223 -0.336
H 0.156 0.515 2.367
H 0.024 2.999 1.135
H -0.288 -2.346 0.626
N -1.502 0.525 1.114
C -0.032 0.798 1.337
C -0.308 -0.357 -1.907

Bonds of each atom but hydrogen, with their lengths:
O1: N17 1.215
O2: C7 1.195
C4: C6 1.498, C13 1.500, C19 1.333
C6: C4 1.498, H5 1.090, C7 1.544, C18 1.565
C7: O2 1.195, C6 1.544, N10 1.383
O8: N17 1.220
N10: C7 1.383, H15 1.007, C18 1.424
C13: H3 1.087, C4 1.500, H12 1.091, H16 1.092
N17: O1 1.215, O8 1.220, C18 1.512
C18: C6 1.565, N10 1.424, H14 1.085, N17 1.512
C19: C4 1.333, H9 1.081, H11 1.081

Double bonds: O2=C7, C4=C19, O8=N17

SMILES: C=C(C)[C@H]1C(=O)N[C@H]1[N+](=O)[O-]

Atoms in the order of the SMILES: C19, C4, C13, C6, C7, O2, N10, C18, N17, O8, O1


18
C5H8O3S2
C 3.124 -0.396 -0.646
C -2.124 1.610 1.003
H -0.461 -1.167 0.894
C -0.400 -1.221 -0.192
C 1.736 -0.308 -0.097
H 3.091 -0.281 -1.727
O -2.937 -0.906 1.027
H -1.919 2.426 0.315
C -1.166 -0.070 -0.784
H -2.920 1.875 1.694
O 1.340 0.488 0.714
H 3.737 0.380 -0.202
S -2.749 0.201 0.062
H -1.225 1.309 1.538
H -0.865 -2.155 -0.506
O 0.944 -1.265 -0.634
H 3.542 -1.377 -0.428
S -0.750 0.855 -2.030

Bonds of each atom but hydrogen, with their lengths:
C1: C5 1.495, H6 1.088, H12 1.084, H17 1.088
C2: H8 1.087, H10 1.087, S13 1.806, H14 1.089
C4: H3 1.089, C9 1.504, H15 1.090, O16 1.415
C5: C1 1.495, O11 1.203, O16 1.353
O7: S13 1.481
C9: C4 1.504, S13 1.815, S18 1.607
O11: C5 1.203
S13: C2 1.806, O7 1.481, C9 1.815
O16: C4 1.415, C5 1.353
S18: C9 1.607

Double bonds: C5=O11, O7=S13, C9=S18

SMILES: CC(=O)OCC(=S)[S@](C)=O

Atoms in the order of the SMILES: C1, C5, O11, O16, C4, C9, S18, S13, C2, O7


16
C6H9Br
H 1.044 0.805 -1.612
H -0.760 -2.806 0.369
Br -0.820 -1.697 -2.424
H 1.013 2.541 0.912
C 0.221 0.492 1.038
C 1.195 1.660 -0.970
C 0.098 -0.760 0.216
H -1.793 -0.105 -0.748
C -1.067 -0.902 -0.705
C 0.848 1.650 0.317
H -1.681 -1.546 1.317
H 1.636 2.541 -1.413
H 1.028 -1.179 -0.145
C -0.989 -1.762 0.515
H -0.772 0.789 1.392
H 0.798 0.277 1.943

Bonds of each atom but hydrogen, with their lengths:
Br3: C9 1.910
C5: C7 1.503, C10 1.501, H15 1.095, H16 1.095
C6: H1 1.080, C10 1.333, H12 1.080
C7: C5 1.503, C9 1.492, H13 1.082, C14 1.508
C9: Br3 1.910, C7 1.492, H8 1.079, C14 1.495
C10: H4 1.084, C5 1.501, C6 1.333
C14: H2 1.079, C7 1.508, C9 1.495, H11 1.081

Double bond: C6=C10

SMILES: C=CC[C@H]1C[C@@H]1Br

Atoms in the order of the SMILES: C6, C10, C5, C7, C14, C9, Br3


21
C6H10N2O3
H 0.680 3.485 0.280
H -1.535 -1.280 -1.909
H -0.357 -1.504 3.188
N -0.803 -1.539 0.074
C 1.258 1.911 -0.819
C -0.755 -0.976 -1.226
H 0.353 1.938 0.987
N 0.876 2.500 0.329
O 1.527 2.521 -1.848
O -0.832 0.358 1.332
H -0.938 -2.533 0.129
H -1.161 -2.779 2.252
H 1.284 -0.013 0.195
O 0.127 0.355 -2.908
H 0.676 1.155 -2.950
C -0.919 -0.858 1.246
C -1.144 -1.713 2.468
H 2.256 0.114 -1.289
C 1.318 0.395 -0.808
C 0.181 -0.115 -1.639
H -2.090 -1.421 2.916

Bonds of each atom but hydrogen, with their lengths:
N4: C6 1.417, H11 1.005, C16 1.360
C5: N8 1.346, O9 1.226, C19 1.517
C6: H2 1.080, N4 1.417, C20 1.337
N8: H1 1.006, C5 1.346, H7 1.011
O9: C5 1.226
O10: C16 1.222
O14: H15 0.971, C20 1.354
C16: N4 1.360, O10 1.222, C17 1.508
C17: H3 1.087, H12 1.088, C16 1.508, H21 1.087
C19: C5 1.517, H13 1.083, H18 1.091, C20 1.498
C20: C6 1.337, O14 1.354, C19 1.498

Double bonds: C5=O9, C6=C20, O10=C16

SMILES: CC(=O)N/C=C(/O)CC(N)=O

Atoms in the order of the SMILES: C17, C16, O10, N4, C6, C20, O14, C19, C5, N8, O9